## Acidities, computed (isolated molecules, 298.15 K, machine-learned potential, ±0.5 kcal/mol)

### C#CC1CCCC(Br)N1

{"ion_formed": "[C-]#CC1CCCC(Br)N1", "atom": "C", "deprotonation_enthalpy_kcal_per_mol": 374.0}

### C#CC1CCCC(C#C)N1

{"ion_formed": "[C-]#CC1CCCC(C#C)N1", "atom": "C", "deprotonation_enthalpy_kcal_per_mol": 372.2}
{"ion_formed": "C#CC1CCCC(C#C)[N-]1", "atom": "N", "deprotonation_enthalpy_kcal_per_mol": 379.1}

### C#CC1CCCC(C(=O)O)N1

{"ion_formed": "C#CC1CCCC(C(=O)[O-])N1", "atom": "O", "deprotonation_enthalpy_kcal_per_mol": 337.7}
{"ion_formed": "C#CC1CCCC(C(=O)O)[N-]1", "atom": "N", "deprotonation_enthalpy_kcal_per_mol": 358.6}
{"ion_formed": "C#CC1CCC[C-](C(=O)O)N1", "atom": "C", "deprotonation_enthalpy_kcal_per_mol": 364.2}
{"ion_formed": "[C-]#CC1CCCC(C(=O)O)N1", "atom": "C", "deprotonation_enthalpy_kcal_per_mol": 368.2}

### C#CC1CCCC(C=C)N1

{"ion_formed": "[C-]#CC1CCCC(C=C)N1", "atom": "C", "deprotonation_enthalpy_kcal_per_mol": 373.9}
{"ion_formed": "C#CC1CCCC(C=C)[N-]1", "atom": "N", "deprotonation_enthalpy_kcal_per_mol": 380.5}

### C#CC1CCCC(Cc2ccccc2)N1

{"ion_formed": "[C-]#CC1CCCC(Cc2ccccc2)N1", "atom": "C", "deprotonation_enthalpy_kcal_per_mol": 374.5}
{"ion_formed": "C#CC1CCCC(Cc2ccccc2)[N-]1", "atom": "N", "deprotonation_enthalpy_kcal_per_mol": 379.6}